## Computed conformers (gas phase, atoms numbered as in the SMILES, hydrogens last, machine-learned potential, ±0.4 kJ/mol)

### O=Cc1cc2cccc(Cl)c2[nH]1

conformer	shape	relative energy (kJ/mol)
1	O1-C2-C3-C4 180°	0.00
2	O1-C2-C3-C4 0°	15.59

### CN(c1cc(CO)cc(NN)c1Br)[C@]1(C)C[C@]2(O)CC[C@H]2N1

conformer	shape	relative energy (kJ/mol)
1	C1-N2-C3-C4 -61°; C4-C5-C6-O7 -79°; C5-C6-O7-H29 -55°; C8-C9-N10-N11 -25°; C9-N10-N11-H32 -96°	0.00
2	C1-N2-C3-C4 -55°; C4-C5-C6-O7 -137°; C5-C6-O7-H29 58°; C8-C9-N10-N11 21°; C9-N10-N11-H32 -80°; hydrogen bond O18-H···N22 2.13 Å	2.27
3	C1-N2-C3-C4 -57°; C4-C5-C6-O7 -56°; C5-C6-O7-H29 -56°; C8-C9-N10-N11 23°; C9-N10-N11-H32 -146°; hydrogen bond O18-H···N22 2.13 Å	2.87
4	C1-N2-C3-C4 -88°; C4-C5-C6-O7 -175°; C5-C6-O7-H29 -178°; C8-C9-N10-N11 -22°; C9-N10-N11-H32 -37°; hydrogen bond O18-H···N22 2.14 Å	3.52
5	C1-N2-C3-C4 -55°; C4-C5-C6-O7 138°; C5-C6-O7-H29 -58°; C8-C9-N10-N11 -118°; C9-N10-N11-H32 28°	10.88

### CN(c1cc(CO)cc(NN)c1Br)[C@]1(C)C[C@]2(O)CC[C@@H]2N1

conformer	shape	relative energy (kJ/mol)
1	C1-N2-C3-C4 -57°; C4-C5-C6-O7 -140°; C5-C6-O7-H29 54°; C8-C9-N10-N11 -23°; C9-N10-N11-H32 -97°	0.00
2	C1-N2-C3-C4 -108°; C4-C5-C6-O7 139°; C5-C6-O7-H29 -58°; C8-C9-N10-N11 -22°; C9-N10-N11-H32 -37°	7.72
3	C1-N2-C3-C4 -49°; C4-C5-C6-O7 142°; C5-C6-O7-H29 -59°; C8-C9-N10-N11 -21°; C9-N10-N11-H32 -38°	8.32
4	C1-N2-C3-C4 -58°; C4-C5-C6-O7 -132°; C5-C6-O7-H29 57°; C8-C9-N10-N11 116°; C9-N10-N11-H32 -28°	8.83
5	C1-N2-C3-C4 60°; C4-C5-C6-O7 -126°; C5-C6-O7-H29 53°; C8-C9-N10-N11 -21°; C9-N10-N11-H32 -95°	9.84

### CN(c1cc(CO)cc(NN)c1Br)[C@]1(C)C[C@@]2(O)CC[C@H]2N1

conformer	shape	relative energy (kJ/mol)
1	C1-N2-C3-C4 94°; C4-C5-C6-O7 -175°; C5-C6-O7-H29 -176°; C8-C9-N10-N11 -22°; C9-N10-N11-H32 -37°	0.00
2	C1-N2-C3-C4 -94°; C4-C5-C6-O7 133°; C5-C6-O7-H29 -57°; C8-C9-N10-N11 22°; C9-N10-N11-H32 -82°	5.00
3	C1-N2-C3-C4 -64°; C4-C5-C6-O7 -82°; C5-C6-O7-H29 -69°; C8-C9-N10-N11 -23°; C9-N10-N11-H32 -37°; hydrogen bond O18-H···O7 2.22 Å	6.06
4	C1-N2-C3-C4 62°; C4-C5-C6-O7 94°; C5-C6-O7-H29 180°; C8-C9-N10-N11 -22°; C9-N10-N11-H32 -37°	7.59
5	C1-N2-C3-C4 58°; C4-C5-C6-O7 20°; C5-C6-O7-H29 -174°; C8-C9-N10-N11 -23°; C9-N10-N11-H32 146°	8.36

### CN(c1cc(CO)cc(NN)c1Br)[C@]1(C)C[C@@]2(O)CC[C@@H]2N1

conformer	shape	relative energy (kJ/mol)
1	C1-N2-C3-C4 -57°; C4-C5-C6-O7 -54°; C5-C6-O7-H29 -48°; C8-C9-N10-N11 -22°; C9-N10-N11-H32 -38°	0.00
2	C1-N2-C3-C4 68°; C4-C5-C6-O7 -163°; C5-C6-O7-H29 -175°; C8-C9-N10-N11 -23°; C9-N10-N11-H32 82°; hydrogen bond O18-H···N22 2.16 Å	0.83
3	C1-N2-C3-C4 98°; C4-C5-C6-O7 -35°; C5-C6-O7-H29 -58°; C8-C9-N10-N11 -21°; C9-N10-N11-H32 -38°	4.92
4	C1-N2-C3-C4 89°; C4-C5-C6-O7 -42°; C5-C6-O7-H29 -57°; C8-C9-N10-N11 -21°; C9-N10-N11-H32 145°	6.13
5	C1-N2-C3-C4 -57°; C4-C5-C6-O7 158°; C5-C6-O7-H29 169°; C8-C9-N10-N11 -21°; C9-N10-N11-H32 -95°	9.75

### CC(C)(C)[C@]1(CNC(N)=O)C[C@H]1O

conformer	shape	relative energy (kJ/mol)
1	C1-C2-C5-C6 160°; C2-C5-C6-N7 51°; C5-C6-N7-C8 71°; C6-N7-C8-N9 -173°; N7-C8-N9-H26 -168°; hydrogen bond O13-H···O10 1.78 Å	0.00
2	C1-C2-C5-C6 159°; C2-C5-C6-N7 50°; C5-C6-N7-C8 75°; C6-N7-C8-N9 177°; N7-C8-N9-H26 29°; hydrogen bond O13-H···O10 1.79 Å	1.89
3	C1-C2-C5-C6 -63°; C2-C5-C6-N7 -114°; C5-C6-N7-C8 -87°; C6-N7-C8-N9 174°; N7-C8-N9-H26 30°; hydrogen bond O13-H···O10 1.90 Å	5.80
4	C1-C2-C5-C6 -169°; C2-C5-C6-N7 86°; C5-C6-N7-C8 -130°; C6-N7-C8-N9 -173°; N7-C8-N9-H26 -164°; hydrogen bond N7-H···O13 2.22 Å	6.77
5	C1-C2-C5-C6 -48°; C2-C5-C6-N7 86°; C5-C6-N7-C8 -122°; C6-N7-C8-N9 178°; N7-C8-N9-H26 165°; hydrogen bond N7-H···O13 2.20 Å	7.17